Enthalpies of homolysis of Nc1[nH]ncc1C=NO (computed, isolated molecules, 298.15 K, some bonds left out, ±0.5 kcal/mol)

{"bond": "N-O", "radicals_formed": "[N]=Cc1cn[nH]c1N + [OH]", "enthalpy_of_homolysis_kcal_per_mol": 62.9}
{"bond": "N-H", "radicals_formed": "[NH]c1[nH]ncc1C=NO + [H]", "enthalpy_of_homolysis_kcal_per_mol": 85.2}
{"bond": "O-H", "radicals_formed": "Nc1[nH]ncc1C=N[O] + [H]", "enthalpy_of_homolysis_kcal_per_mol": 85.7}
{"bond": "N-H", "radicals_formed": "NC1=C(C=NO)C=N[N]1 + [H]", "enthalpy_of_homolysis_kcal_per_mol": 90.0}
{"bond": "C-N", "radicals_formed": "[NH2] + ON=Cc1[c][nH]nc1", "enthalpy_of_homolysis_kcal_per_mol": 112.6}
{"bond": "C-H", "radicals_formed": "Nc1[nH]n[c]c1C=NO + [H]", "enthalpy_of_homolysis_kcal_per_mol": 116.8}
{"bond": "C-C", "radicals_formed": "Nc1[c]cn[nH]1 + [CH]=NO", "enthalpy_of_homolysis_kcal_per_mol": 124.0}